## Electron affinities of radicals, calculated (gas phase, 298.15 K, from a machine-learned potential, ±2 kJ/mol)

radical: anion; electron affinity (kJ/mol)
- COOCC=C[CH]C(N)=O: COOCC=C[CH-]C(N)=O; 183
- COOCC=CCC([NH])=O: COOCC=CCC([NH-])=O; 308
- [CH2]S(=O)(=O)CC(O)=CC(=O)O: [CH2-]S(=O)(=O)CC(O)=CC(=O)O; 285
- CS(=O)(=O)[CH]C(O)=CC(=O)O: CS(=O)(=O)[CH-]C(O)=CC(=O)O; 302
- CS(=O)(=O)CC([O])=CC(=O)O: CS(=O)(=O)CC([O-])=CC(=O)O; 337
- [NH]C(=O)C1CCC(=O)C(N)C1: [NH-]C(=O)C1CCC(=O)C(N)C1; 317
- NC(=O)[C]1CCC(=O)C(N)C1: NC(=O)[C-]1CCC(=O)C(N)C1; 175
- NC(=O)C1C[CH]C(=O)C(N)C1: NC(=O)C1C[CH-]C(=O)C(N)C1; 194
- N[C]1CC(C(N)=O)CCC1=O: NC(=O)C1CCC(=O)[C-](N)C1; 119
- O=C1[CH]C(c2ccccc2)CN1c1ccccc1: O=C1[CH-]C(c2ccccc2)CN1c1ccccc1; 196
- [CH2]C(=O)Oc1ccc(Cc2ccccc2)s1: [CH2-]C(=O)Oc1ccc(Cc2ccccc2)s1; 224
- O=C(O)[CH]Nc1ccc(C(F)(F)F)cc1: O=C(O)[CH-]Nc1ccc(C(F)(F)F)cc1; 178
- O=C(O)C[N]c1ccc(C(F)(F)F)cc1: O=C(O)C[N-]c1ccc(C(F)(F)F)cc1; 293
- [CH2]C(=O)Oc1cc(Cl)ccn1: [CH2-]C(=O)Oc1cc(Cl)ccn1; 239